Computed enthalpies of homolysis (isolated molecules, 298.15 K, from a machine-learned potential, ±2 kJ/mol)

COC(=O)C1COC(S)C1

bond,radicals formed,enthalpy of homolysis (kJ/mol)
C-O,C[O] + O=[C]C1COC(S)C1,421.4
C-H,[CH2]OC(=O)C1COC(S)C1 + [H],417.7
C-H,COC(=O)C1[CH]C(S)OC1 + [H],411.2
C-H,COC(=O)C1[CH]OC(S)C1 + [H],397.4
C-H,COC(=O)C1CO[C](S)C1 + [H],389.5
C-C,CO[C]=O + SC1C[CH]CO1,381.6
C-H,COC(=O)[C]1COC(S)C1 + [H],380.5
C-O,[CH3] + [O]C(=O)C1COC(S)C1,368.2
S-H,COC(=O)C1COC([S])C1 + [H],367.9
C-S,COC(=O)C1C[CH]OC1 + [SH],301.3

COC(=O)C1COC(SC)C1

bond,radicals formed,enthalpy of homolysis (kJ/mol)
C-O,C[O] + CSC1CC([C]=O)CO1,421.0
C-H,[CH2]OC(=O)C1COC(SC)C1 + [H],416.5
C-H,COC(=O)C1[CH]C(SC)OC1 + [H],416.1
C-H,[CH2]SC1CC(C(=O)OC)CO1 + [H],398.4
C-H,COC(=O)C1[CH]OC(SC)C1 + [H],397.7
C-H,COC(=O)C1CO[C](SC)C1 + [H],388.1
C-C,CO[C]=O + CSC1C[CH]CO1,382.7
C-H,COC(=O)[C]1COC(SC)C1 + [H],380.7
C-O,[CH3] + CSC1CC(C([O])=O)CO1,367.3
C-S,COC(=O)C1COC([S])C1 + [CH3],315.2
C-S,COC(=O)C1C[CH]OC1 + C[S],297.9